## Calculated bond dissociation enthalpies of COC(=O)c1cccc(OCOC(C)=O)c1 (isolated molecules, 298.15 K, machine-learned potential, ±3 kJ/mol)

bond: radicals formed, bond dissociation enthalpy (kJ/mol)
C-O: COC(=O)c1cccc([O])c1 + [CH2]OC(C)=O, 294.5
C-O: methyl radical ([CH3]) + CC(=O)OCOc1cccc(C([O])=O)c1, 366.7
C-O: [CH2]Oc1cccc(C(=O)OC)c1 + CC([O])=O, 375.6
C-C: COC(=O)c1cccc(OCO[C]=O)c1 + methyl radical ([CH3]), 395.6
C-O: COC(=O)c1cccc(OC[O])c1 + acetyl radical (C[C]=O), 407.7
C-H: [CH2]OC(=O)c1cccc(OCOC(C)=O)c1 + hydrogen atom ([H]), 414.9
C-H: COC(=O)c1cccc(O[CH]OC(C)=O)c1 + hydrogen atom ([H]), 417.0
C-H: [CH2]C(=O)OCOc1cccc(C(=O)OC)c1 + hydrogen atom ([H]), 418.3
C-O: COC(=O)c1c[c]ccc1 + CC(=O)OC[O], 419.0
C-O: methoxy radical (C[O]) + CC(=O)OCOc1cccc([C]=O)c1, 420.8
C-C: CO[C]=O + CC(=O)OCOc1c[c]ccc1, 451.3
C-H: COC(=O)c1c[c]cc(OCOC(C)=O)c1 + hydrogen atom ([H]), 473.0
C-H: COC(=O)c1cc[c]c(OCOC(C)=O)c1 + hydrogen atom ([H]), 475.5
C-H: COC(=O)c1[c]c(OCOC(C)=O)ccc1 + hydrogen atom ([H]), 477.9
C-H: COC(=O)c1[c]ccc(OCOC(C)=O)c1 + hydrogen atom ([H]), 479.6